**Enthalpies of isomers, calculated (isolated molecules, 298.15 K)**

C19H34ClN3O (±0.3 kcal/mol):

{"isomer": "CN[C@@H]1C[C@@H]2[C@H](/N=C/[C@@]3(N(C)C)CCC[C@H]3OC)CCC[C@@]2(Cl)C1", "relative_enthalpy_kcal_per_mol": 0.0}
{"isomer": "CN[C@@H]1C[C@@H]2[C@@H](/N=C/[C@@]3(N(C)C)CCC[C@@H]3OC)CCC[C@]2(Cl)C1", "relative_enthalpy_kcal_per_mol": 1.4}
{"isomer": "CN[C@@H]1C[C@H]2[C@@H](/N=C/[C@@]3(N(C)C)CCC[C@@H]3OC)CCC[C@]2(Cl)C1", "relative_enthalpy_kcal_per_mol": 2.9}
{"isomer": "CN[C@@H]1C[C@@H]2[C@@H](/N=C\\[C@]3(N(C)C)CCC[C@@H]3OC)CCC[C@@]2(Cl)C1", "relative_enthalpy_kcal_per_mol": 3.3}

C13H17ClN8O2 (±0.3 kcal/mol):

{"isomer": "CN(C)[C@@]1(/C=N/c2nnccc2N)CN(C#N)[C@@H]([N+](=O)[O-])C[C@H]1Cl", "relative_enthalpy_kcal_per_mol": 0.0}
{"isomer": "CN(C)[C@@]1(/C=N/c2nnccc2N)CN(C#N)[C@@H]([N+](=O)[O-])C[C@@H]1Cl", "relative_enthalpy_kcal_per_mol": 0.4}
{"isomer": "CN(C)[C@@]1(/C=N/c2nnccc2N)CN(C#N)[C@H]([N+](=O)[O-])C[C@@H]1Cl", "relative_enthalpy_kcal_per_mol": 4.1}
{"isomer": "CN(C)[C@@]1(/C=N/c2nnccc2N)CN(C#N)[C@H]([N+](=O)[O-])C[C@H]1Cl", "relative_enthalpy_kcal_per_mol": 4.9}

C10H12O3S (±0.2 kcal/mol):

{"isomer": "COC/C(O)=C/C(=O)Cc1cccs1", "relative_enthalpy_kcal_per_mol": 0.0}
{"isomer": "COC/C(O)=C\\C(=O)Cc1cccs1", "relative_enthalpy_kcal_per_mol": 6.1}

C13H18FN3O (±0.3 kcal/mol):

{"isomer": "CC[C@@]1(F)CCN[C@H]1C(=O)N(C)c1cccnc1", "relative_enthalpy_kcal_per_mol": 0.0}
{"isomer": "CC[C@@]1(F)CCN[C@@H]1C(=O)N(C)c1cccnc1", "relative_enthalpy_kcal_per_mol": 0.4}

C6H6F3NO2 (±0.5 kcal/mol):

{"isomer": "N#C[C@@](O)(CC(F)(F)F)[C@@H]1CO1", "relative_enthalpy_kcal_per_mol": 0.0}
{"isomer": "CC#CC[C@@H](N=O)OC(F)(F)F", "relative_enthalpy_kcal_per_mol": 53.3}

C6H10O4S (±0.2 kcal/mol):

{"isomer": "CS(=O)(=O)[C@@H]1C[C@H]1CC(=O)O", "relative_enthalpy_kcal_per_mol": 0.0}
{"isomer": "CS(=O)(=O)[C@@H]1C[C@@H]1CC(=O)O", "relative_enthalpy_kcal_per_mol": 1.4}